Conformers (computed, isolated molecules, atoms numbered as in the SMILES, hydrogens last, ±0.4 kJ/mol)

**CS[C@@H]1C[C@@](Br)(C(C)=O)C[C@@H](Cl)[C@H]1S(N)(=O)=O**

{"conformer": "1", "shape": "C1-S2-C3-C4 66°; C4-C5-C7-C8 179°; C11-C13-S14-N15 93°; C13-S14-N15-H31 103°; S2 on C3 equatorial; Br6 on C5 equatorial; C7 on C5 axial; Cl12 on C11 axial; S14 on C13 equatorial", "delta_e_kj_per_mol": 0.0}
{"conformer": "2", "shape": "C1-S2-C3-C4 -91°; C4-C5-C7-C8 177°; C11-C13-S14-N15 -150°; C13-S14-N15-H31 -95°; S2 on C3 equatorial; Br6 on C5 equatorial; C7 on C5 axial; Cl12 on C11 axial; S14 on C13 equatorial", "delta_e_kj_per_mol": 1.3}
{"conformer": "3", "shape": "C1-S2-C3-C4 -70°; C4-C5-C7-C8 179°; C11-C13-S14-N15 92°; C13-S14-N15-H31 104°; S2 on C3 equatorial; Br6 on C5 equatorial; C7 on C5 axial; Cl12 on C11 axial; S14 on C13 equatorial", "delta_e_kj_per_mol": 2.6}
{"conformer": "4", "shape": "C1-S2-C3-C4 -152°; C4-C5-C7-C8 167°; C11-C13-S14-N15 -74°; C13-S14-N15-H31 -71°; S2 on C3 axial; Br6 on C5 axial; C7 on C5 equatorial; Cl12 on C11 equatorial; S14 on C13 axial", "delta_e_kj_per_mol": 5.3}
{"conformer": "5", "shape": "C1-S2-C3-C4 67°; C4-C5-C7-C8 177°; C11-C13-S14-N15 -29°; C13-S14-N15-H31 -129°; S2 on C3 equatorial; Br6 on C5 equatorial; C7 on C5 axial; Cl12 on C11 axial; S14 on C13 equatorial", "delta_e_kj_per_mol": 11.3}

**CS[C@@H]1C[C@@](Br)(C(C)=O)C[C@H](Cl)[C@H]1S(N)(=O)=O**

{"conformer": "1", "shape": "C1-S2-C3-C4 -74°; C4-C5-C7-C8 172°; C11-C13-S14-N15 -166°; C13-S14-N15-H31 -51°", "delta_e_kj_per_mol": 0.0}
{"conformer": "2", "shape": "C1-S2-C3-C4 -114°; C4-C5-C7-C8 170°; C11-C13-S14-N15 -90°; C13-S14-N15-H31 59°; S2 on C3 equatorial; Br6 on C5 equatorial; C7 on C5 axial; Cl12 on C11 equatorial; S14 on C13 equatorial", "delta_e_kj_per_mol": 2.6}
{"conformer": "3", "shape": "C1-S2-C3-C4 60°; C4-C5-C7-C8 170°; C11-C13-S14-N15 -177°; C13-S14-N15-H31 64°", "delta_e_kj_per_mol": 3.1}
{"conformer": "4", "shape": "C1-S2-C3-C4 -87°; C4-C5-C7-C8 -178°; C11-C13-S14-N15 -68°; C13-S14-N15-H31 130°", "delta_e_kj_per_mol": 11.3}
{"conformer": "5", "shape": "C1-S2-C3-C4 53°; C4-C5-C7-C8 172°; C11-C13-S14-N15 -65°; C13-S14-N15-H31 129°", "delta_e_kj_per_mol": 12.7}